Heats of reaction, computed (gas phase, 298.15 K, from a machine-learned potential, ±0.7 kcal/mol):

| reaction | type | heat of reaction (kcal/mol) | ΔG (kcal/mol) |
| --- | --- | --- | --- |
| N#CCc1c[nH]c2ccc([N+](=O)[O-])cc12 + O (water) -> N#CCc1c[nH]c2ccccc12 + O[N+](=O)[O-] (nitric acid) | reverse of the nitration of the aromatic ring with nitric acid | 31.2 | 29.6 |
| N#CC(Cl)c1c[nH]c2ccccc12 + Cl (hydrogen chloride) -> N#CCc1c[nH]c2ccccc12 + ClCl (chlorine) | reverse of the chlorination of a saturated carbon | 24.8 | 24.1 |
| ON=Cc1ccc2cc(S)oc2c1 + O (water) -> O=Cc1ccc2cc(S)oc2c1 + NO (hydroxylamine) | reverse of the oxime formation | 12.1 | 10.8 |
| COCNc1cccc(Cl)c1 + Br (hydrogen bromide) -> COCNc1cccc(Br)c1 + Cl (hydrogen chloride) | reverse of the exchange of bromine for chlorine | -1.1 | -1.1 |
| COC(Cl)Nc1cccc(Br)c1 + Cl (hydrogen chloride) -> COCNc1cccc(Br)c1 + ClCl (chlorine) | reverse of the chlorination of a saturated carbon | 33.5 | 32.7 |
| CCCl (chloroethane) + CS(C)(=O)=O (dimethyl sulfone) -> CS(=O)(=O)CCCl + C (methane) | reverse of the exchange of groups with methane | -1.1 | 0.7 |
| CCS(C)(=O)=O + CCl (chloromethane) -> CS(=O)(=O)CCCl + C (methane) | reverse of the exchange of groups with methane | -2.4 | -0.8 |
| C[Si](C)(C)C1C(=O)OC(=O)C1O -> C[Si](C)(C)C1=CC(=O)OC1=O + O (water) | reverse of the addition of water to the C=C bond | 6.8 | -4.9 |
| C[Si](C)(C)C1C(=O)OC(=O)C1Br -> C[Si](C)(C)C1=CC(=O)OC1=O + Br (hydrogen bromide) | reverse of the addition of hydrogen bromide to the C=C bond | 10.6 | -0.6 |
| CN(C)c1cscc1C(N)Cl + Cl (hydrogen chloride) -> CN(C)c1cscc1CN + ClCl (chlorine) | reverse of the chlorination of a saturated carbon | 34.5 | 33.6 |
| CN(C)c1csc([N+](=O)[O-])c1CN + O (water) -> CN(C)c1cscc1CN + O[N+](=O)[O-] (nitric acid) | reverse of the nitration of the aromatic ring with nitric acid | 28.2 | 26.1 |